**Calculated conformers (isolated molecules, atoms numbered as in the SMILES, hydrogens last, ±0.004 eV)**

CN(/C=C/CO)CC1CC1

| conformer | shape | relative energy (eV) |
| --- | --- | --- |
| 1 | C1-N2-C3-C4 -7°; C3-C4-C5-O6 111°; C4-C5-O6-H18 -47°; C1-N2-C7-C8 -67°; N2-C7-C8-C9 159° | 0.000 |
| 2 | C1-N2-C3-C4 8°; C3-C4-C5-O6 118°; C4-C5-O6-H18 -47°; C1-N2-C7-C8 67°; N2-C7-C8-C9 -88° | 0.000 |
| 3 | C1-N2-C3-C4 -8°; C3-C4-C5-O6 -116°; C4-C5-O6-H18 47°; C1-N2-C7-C8 -67°; N2-C7-C8-C9 -84° | 0.006 |
| 4 | C1-N2-C3-C4 7°; C3-C4-C5-O6 -111°; C4-C5-O6-H18 47°; C1-N2-C7-C8 67°; N2-C7-C8-C9 154° | 0.010 |
| 5 | C1-N2-C3-C4 -154°; C3-C4-C5-O6 -117°; C4-C5-O6-H18 48°; C1-N2-C7-C8 71°; N2-C7-C8-C9 -90° | 0.034 |

CN(/C=C\CO)CC1CC1

| conformer | shape | relative energy (eV) |
| --- | --- | --- |
| 1 | C1-N2-C3-C4 -124°; C3-C4-C5-O6 10°; C4-C5-O6-H18 -11°; C1-N2-C7-C8 171°; N2-C7-C8-C9 162° | 0.000 |
| 2 | C1-N2-C3-C4 156°; C3-C4-C5-O6 -31°; C4-C5-O6-H18 27°; C1-N2-C7-C8 -67°; N2-C7-C8-C9 164° | 0.025 |
| 3 | C1-N2-C3-C4 153°; C3-C4-C5-O6 -31°; C4-C5-O6-H18 27°; C1-N2-C7-C8 63°; N2-C7-C8-C9 156° | 0.058 |
| 4 | C1-N2-C3-C4 68°; C3-C4-C5-O6 35°; C4-C5-O6-H18 -29°; C1-N2-C7-C8 58°; N2-C7-C8-C9 -93° | 0.079 |

CN(/C=C/CO)CCCl

| conformer | shape | relative energy (eV) |
| --- | --- | --- |
| 1 | C1-N2-C3-C4 7°; C3-C4-C5-O6 -111°; C4-C5-O6-H17 50°; C1-N2-C7-C8 71°; N2-C7-C8-Cl9 180° | 0.000 |
| 2 | C1-N2-C3-C4 -7°; C3-C4-C5-O6 112°; C4-C5-O6-H17 -48°; C1-N2-C7-C8 -61°; N2-C7-C8-Cl9 -64° | 0.021 |
| 3 | C1-N2-C3-C4 4°; C3-C4-C5-O6 118°; C4-C5-O6-H17 -46°; C1-N2-C7-C8 84°; N2-C7-C8-Cl9 -68° | 0.024 |
| 4 | C1-N2-C3-C4 158°; C3-C4-C5-O6 117°; C4-C5-O6-H17 -50°; C1-N2-C7-C8 -75°; N2-C7-C8-Cl9 -179° | 0.038 |
| 5 | C1-N2-C3-C4 7°; C3-C4-C5-O6 116°; C4-C5-O6-H17 167°; C1-N2-C7-C8 70°; N2-C7-C8-Cl9 179° | 0.053 |